**Isomers (computed, gas phase, 298.15 K, from a machine-learned potential, ±0.2 kcal/mol)**

C7H10O3

isomer	ΔH relative to the lowest isomer listed (kcal/mol)
COC(=O)[C@H]1CC[C@H]1C=O	1.1
COC(=O)[C@H]1CC[C@@H]1C=O	0.0

C8H14O2S

isomer	ΔH relative to the lowest isomer listed (kcal/mol)
CS[C@H]1CCC[C@H]1OC(C)=O	1.8
CS[C@H]1CCC[C@@H]1OC(C)=O	0.0

C8H14N2O5

isomer	ΔH relative to the lowest isomer listed (kcal/mol)
CO[C@H](OC(C)=O)O[C@H]1NC[C@H]2N[C@H]2O1	0.9
CO[C@H](OC(C)=O)O[C@H]1NC[C@@H]2N[C@@H]2O1	0.2
CO[C@H](OC(C)=O)O[C@@H]1NC[C@H]2N[C@H]2O1	0.0